Bonds broken and formed (calculated, isolated molecules, 298.15 K, bond dissociation enthalpies in kcal/mol, ±0.6 kcal/mol)

CC(C)c1ccc(C(N)=O)cn1 + BrBr (bromine) → CC(C)Br + NC(=O)c1ccc(Br)nc1: ΔH -4.9 kcal/mol
  broken: C-C in CC(C)c1ccc(C(N)=O)cn1 98.0, Br-Br in BrBr (bromine) 46.0
  formed: C-Br in CC(C)Br 71.2, C-Br in NC(=O)c1ccc(Br)nc1 77.7

CC(C)c1ccc(C=O)nc1 + Cl (hydrogen chloride) → CC(C)Cl + O=Cc1ccccn1 (2-formylpyridine): ΔH 6.5 kcal/mol
  broken: C-C in CC(C)c1ccc(C=O)nc1 102.4, Cl-H in Cl (hydrogen chloride) 103.0
  formed: C-Cl in CC(C)Cl 85.3, C-H in O=Cc1ccccn1 (2-formylpyridine) 113.6

CC(C)c1ccc(CO)cn1 + BrBr (bromine) → OCBr + CC(C)c1ccc(Br)cn1: ΔH -5.0 kcal/mol
  broken: C-C in CC(C)c1ccc(CO)cn1 99.9, Br-Br in BrBr (bromine) 46.0
  formed: C-Br in OCBr 68.7, C-Br in CC(C)c1ccc(Br)cn1 82.2

CC(C)c1ccc(Cc2ccccc2)cn1 + S (hydrogen sulfide) → CC(C)c1ccc(S)cn1 + Cc1ccccc1 (toluene): ΔH 4.9 kcal/mol
  broken: C-C in CC(C)c1ccc(Cc2ccccc2)cn1 91.6, S-H in S (hydrogen sulfide) 90.9
  formed: C-S in CC(C)c1ccc(S)cn1 88.1, C-H in Cc1ccccc1 (toluene) 89.5